# Computed tautomeric equilibria (gas phase, 298.15 K, ±2 kJ/mol)

tautomer A	tautomer B	ΔH (A to B) (kJ/mol)	ΔG (A to B) (kJ/mol)	B at equilibrium (%)
N#CCC=C(O)CCC#N	N#CCCC(=O)CCC#N	-43	-46	>99
N#CCCC(O)=Cc1cccs1	N#CCC=C(O)Cc1cccs1	16	15	<1
N#CCCC(O)=Cc1cccs1	N#CCCC(=O)Cc1cccs1	-25	-28	>99
N#Cc1ccc(CC(O)=Cc2ccccc2)cc1	N#Cc1ccc(CC(=O)Cc2ccccc2)cc1	-35	-34	>99
N#Cc1ccc(CC(O)=Cc2ccccc2)cc1	N#Cc1ccc(C=C(O)Cc2ccccc2)cc1	-2	-2	72